# Computed isomers (isolated molecules, 298.15 K)

## C7H12N8O2S (±3 kJ/mol)

| isomer | relative enthalpy (kJ/mol) |
| --- | --- |
| N#Cn1nnc(NS(=O)(=O)[C@]2(CN)CCNC2)n1 | 45.2 |
| CO[C@](NCCO)(Nc1nncs1)c1nnn[nH]1 | 0.0 |

## C6H7F3O2 (±0.9 kJ/mol)

| isomer | relative enthalpy (kJ/mol) |
| --- | --- |
| CC(=O)[C@H]1CO[C@H]1C(F)(F)F | 10.1 |
| CC(=O)[C@H]1CO[C@@H]1C(F)(F)F | 0.0 |

## C7H14N2O (±0.8 kJ/mol)

| isomer | relative enthalpy (kJ/mol) |
| --- | --- |
| C1C[C@H]2NCC[C@@H]2OCN1 | 8.6 |
| C1C[C@H]2NCC[C@H]2OCN1 | 0.0 |